**Conformers (calculated, gas phase, atoms numbered as in the SMILES, hydrogens last, machine-learned potential, ±0.4 kJ/mol)**

CC[C@@H](N)c1cc(C=O)c(CC(=O)[C@@H]2C[C@@H](N(C)C)N2)cn1:

conformer: shape, energy above the lowest (kJ/mol)
1: C1-C2-C3-N4 63°; C2-C3-N4-H29 -172°; C2-C3-C5-C6 100°; C6-C7-C8-O9 -172°; C7-C10-C11-C12 65°; hydrogen bond N20-H···O9 2.22 Å, 0.00
2: C1-C2-C3-N4 65°; C2-C3-N4-H29 -55°; C2-C3-C5-C6 -98°; C6-C7-C8-O9 179°; C7-C10-C11-C12 -66°, 2.44
3: C1-C2-C3-N4 -61°; C2-C3-N4-H29 80°; C2-C3-C5-C6 80°; C6-C7-C8-O9 -175°; C7-C10-C11-C12 68°, 5.02
4: C1-C2-C3-N4 63°; C2-C3-N4-H29 -172°; C2-C3-C5-C6 100°; C6-C7-C8-O9 -180°; C7-C10-C11-C12 -65°, 5.96
5: C1-C2-C3-N4 175°; C2-C3-N4-H29 69°; C2-C3-C5-C6 108°; C6-C7-C8-O9 170°; C7-C10-C11-C12 71°, 8.39

CC[C@@H](N)c1cc(C=O)c(CC(=O)[C@H]2C[C@@H](N(C)C)N2)cn1:

1: C1-C2-C3-N4 175°; C2-C3-N4-H29 -176°; C2-C3-C5-C6 108°; C6-C7-C8-O9 5°; C7-C10-C11-C12 66°, 0.00
2: C1-C2-C3-N4 -60°; C2-C3-N4-H29 -165°; C2-C3-C5-C6 82°; C6-C7-C8-O9 -174°; C7-C10-C11-C12 68°, 0.85
3: C1-C2-C3-N4 63°; C2-C3-N4-H29 74°; C2-C3-C5-C6 101°; C6-C7-C8-O9 -172°; C7-C10-C11-C12 64°, 1.85
4: C1-C2-C3-N4 176°; C2-C3-N4-H29 -178°; C2-C3-C5-C6 -49°; C6-C7-C8-O9 -173°; C7-C10-C11-C12 67°; hydrogen bond N20-H···O13 2.27 Å, 7.30
5: C1-C2-C3-N4 63°; C2-C3-N4-H29 73°; C2-C3-C5-C6 105°; C6-C7-C8-O9 -179°; C7-C10-C11-C12 65°, 11.53

CC[C@@H](N)c1cc(C=O)c(CC(=O)[C@H]2C[C@H](N(C)C)N2)cn1:

1: C1-C2-C3-N4 -61°; C2-C3-N4-H29 -168°; C2-C3-C5-C6 -102°; C6-C7-C8-O9 -173°; C7-C10-C11-C12 65°, 0.00
2: C1-C2-C3-N4 63°; C2-C3-N4-H29 -73°; C2-C3-C5-C6 -128°; C6-C7-C8-O9 -180°; C7-C10-C11-C12 -66°, 7.67
3: C1-C2-C3-N4 -61°; C2-C3-N4-H29 -168°; C2-C3-C5-C6 -103°; C6-C7-C8-O9 170°; C7-C10-C11-C12 101°, 10.23
4: C1-C2-C3-N4 63°; C2-C3-N4-H29 73°; C2-C3-C5-C6 102°; C6-C7-C8-O9 176°; C7-C10-C11-C12 -67°, 14.63
5: C1-C2-C3-N4 -60°; C2-C3-N4-H29 80°; C2-C3-C5-C6 82°; C6-C7-C8-O9 4°; C7-C10-C11-C12 66°, 18.08

COC/C=C/OCSC:

1: C1-O2-C3-C4 -66°; O2-C3-C4-C5 120°; C4-C5-O6-C7 2°; C5-O6-C7-S8 75°; O6-C7-S8-C9 68°, 0.00
2: C1-O2-C3-C4 71°; O2-C3-C4-C5 -117°; C4-C5-O6-C7 175°; C5-O6-C7-S8 -69°; O6-C7-S8-C9 -63°, 3.18
3: C1-O2-C3-C4 178°; O2-C3-C4-C5 117°; C4-C5-O6-C7 -1°; C5-O6-C7-S8 77°; O6-C7-S8-C9 67°, 3.60
4: C1-O2-C3-C4 70°; O2-C3-C4-C5 -118°; C4-C5-O6-C7 -3°; C5-O6-C7-S8 -179°; O6-C7-S8-C9 69°, 3.71
5: C1-O2-C3-C4 177°; O2-C3-C4-C5 116°; C4-C5-O6-C7 3°; C5-O6-C7-S8 179°; O6-C7-S8-C9 -69°, 4.63

COC/C=C\OCSC:

1: C1-O2-C3-C4 71°; O2-C3-C4-C5 -112°; C4-C5-O6-C7 177°; C5-O6-C7-S8 68°; O6-C7-S8-C9 63°, 0.00
2: C1-O2-C3-C4 65°; O2-C3-C4-C5 81°; C4-C5-O6-C7 -152°; C5-O6-C7-S8 66°; O6-C7-S8-C9 59°, 1.87
3: C1-O2-C3-C4 178°; O2-C3-C4-C5 129°; C4-C5-O6-C7 -152°; C5-O6-C7-S8 85°; O6-C7-S8-C9 -77°, 7.01
4: C1-O2-C3-C4 72°; O2-C3-C4-C5 -114°; C4-C5-O6-C7 166°; C5-O6-C7-S8 172°; O6-C7-S8-C9 -68°, 8.52

CC(=O)[C@@H]1CC[C@H]1S:

1: C1-C2-C4-C5 -173°; C6-C7-S8-H18 50°, 0.00
2: C1-C2-C4-C5 -176°; C6-C7-S8-H18 -83°, 3.49
3: C1-C2-C4-C5 -89°; C6-C7-S8-H18 169°, 8.49
4: C1-C2-C4-C5 -88°; C6-C7-S8-H18 -71°, 8.73

18
CC(=O)[C@@H]1CC[C@H]1S conformer 1, 0.00 kJ/mol
C 1.29 -2.18 -0.08
C 0.02 -1.48 -0.50
O -0.67 -1.88 -1.41
C -0.32 -0.22 0.25
C -1.68 0.46 0.02
C -0.95 1.83 -0.01
C 0.35 1.07 -0.31
S 1.93 1.65 0.33
H 1.14 -2.62 0.90
H 2.10 -1.45 0.01
H 1.54 -2.95 -0.80
H -0.08 -0.32 1.31
H -2.44 0.31 0.77
H -2.06 0.18 -0.96
H -1.27 2.57 -0.73
H -0.92 2.28 0.98
H 0.50 0.97 -1.38
H 1.52 1.79 1.60

18
CC(=O)[C@@H]1CC[C@H]1S conformer 2, 3.49 kJ/mol
C -0.78 -0.60 -2.33
C -0.62 0.53 -1.35
O -0.52 1.69 -1.70
C -0.54 0.14 0.11
C -0.47 1.25 1.17
C 0.60 0.42 1.91
C 0.85 -0.34 0.59
S 1.08 -2.13 0.59
H -0.66 -0.23 -3.35
H -0.06 -1.39 -2.12
H -1.77 -1.03 -2.22
H -1.30 -0.61 0.34
H -0.07 2.16 0.74
H -1.39 1.47 1.71
H 1.45 0.94 2.35
H 0.16 -0.25 2.65
H 1.63 0.13 0.00
H 2.38 -2.13 0.90

18
CC(=O)[C@@H]1CC[C@H]1S conformer 3, 8.49 kJ/mol
C -0.88 0.77 -2.27
C -0.78 0.82 -0.77
O -1.62 1.38 -0.09
C 0.40 0.11 -0.16
C 0.02 -1.38 0.13
C -0.25 -0.98 1.60
C 0.53 0.33 1.36
S 2.22 0.13 1.98
H -1.86 1.09 -2.60
H -0.12 1.44 -2.69
H -0.66 -0.23 -2.64
H 1.29 0.26 -0.77
H -0.80 -1.80 -0.44
H 0.89 -2.02 0.04
H -1.30 -0.76 1.77
H 0.12 -1.64 2.37
H 0.08 1.24 1.74
H 2.73 1.25 1.44

18
CC(=O)[C@@H]1CC[C@H]1S conformer 4, 8.73 kJ/mol
C 2.25 -1.26 0.48
C 1.01 -0.52 0.89
O 0.91 0.04 1.96
C -0.10 -0.49 -0.14
C 0.10 0.72 -1.11
C -0.92 1.50 -0.26
C -1.39 0.17 0.36
S -2.80 -0.60 -0.48
H 3.07 -1.02 1.16
H 2.06 -2.33 0.53
H 2.53 -1.03 -0.55
H -0.18 -1.47 -0.62
H 1.11 1.13 -1.18
H -0.27 0.50 -2.10
H -0.44 2.12 0.50
H -1.67 2.09 -0.78
H -1.53 0.15 1.44
H -3.72 0.29 -0.09